Conformers (calculated, gas phase, atoms numbered as in the SMILES, hydrogens last, ±0.4 kJ/mol):

CC[C@]1(C)CC[C@@H](F)C[C@@H]1C(F)(F)F

| conformer | shape | relative energy (kJ/mol) |
| --- | --- | --- |
| 1 | C1-C2-C3-C4 65°; C9-C10-C11-F12 -180°; C2 on C3 axial; C4 on C3 equatorial; F8 on C7 axial; C11 on C10 equatorial | 0.00 |
| 2 | C1-C2-C3-C4 -54°; C9-C10-C11-F12 44°; C2 on C3 equatorial; C4 on C3 axial; F8 on C7 equatorial; C11 on C10 axial | 7.81 |
| 3 | C1-C2-C3-C4 -35°; C9-C10-C11-F12 62°; C2 on C3 axial; C4 on C3 equatorial; F8 on C7 axial; C11 on C10 equatorial | 7.85 |
| 4 | C1-C2-C3-C4 172°; C9-C10-C11-F12 -179°; C2 on C3 axial; C4 on C3 equatorial; F8 on C7 axial; C11 on C10 equatorial | 13.69 |
| 5 | C1-C2-C3-C4 65°; C9-C10-C11-F12 66° | 16.56 |

CCC1(C)CCCC1

| conformer | shape | relative energy (kJ/mol) |
| --- | --- | --- |
| 1 | C1-C2-C3-C4 -62° | 0.00 |
| 2 | C1-C2-C3-C4 59° | 1.30 |
| 3 | C1-C2-C3-C4 -175° | 2.03 |
| 4 | C1-C2-C3-C4 -180° | 8.91 |

CC[C@]1(C)CCCC[C@@]1(SCCO)S(C)(=O)=O

| conformer | shape | relative energy (kJ/mol) |
| --- | --- | --- |
| 1 | C1-C2-C3-C4 51°; C8-C9-S10-C11 160°; C9-S10-C11-C12 154°; S10-C11-C12-O13 -68°; C11-C12-O13-H38 57°; C2 on C3 equatorial; C4 on C3 axial; S10 on C9 axial; S14 on C9 equatorial | 0.00 |
| 2 | C1-C2-C3-C4 -25°; C8-C9-S10-C11 45°; C9-S10-C11-C12 -94°; S10-C11-C12-O13 -55°; C11-C12-O13-H38 57°; C2 on C3 axial; C4 on C3 equatorial; S10 on C9 equatorial; S14 on C9 axial | 3.40 |
| 3 | C1-C2-C3-C4 53°; C8-C9-S10-C11 161°; C9-S10-C11-C12 134°; S10-C11-C12-O13 172°; C11-C12-O13-H38 65°; C2 on C3 equatorial; C4 on C3 axial; S10 on C9 axial; S14 on C9 equatorial | 4.73 |
| 4 | C1-C2-C3-C4 70°; C8-C9-S10-C11 -175°; C9-S10-C11-C12 -157°; S10-C11-C12-O13 -170°; C11-C12-O13-H38 -174°; C2 on C3 axial; C4 on C3 equatorial; S10 on C9 equatorial; S14 on C9 axial | 6.43 |
| 5 | C1-C2-C3-C4 175°; C8-C9-S10-C11 36°; C9-S10-C11-C12 166°; S10-C11-C12-O13 175°; C11-C12-O13-H38 66°; C2 on C3 equatorial; C4 on C3 axial; S10 on C9 axial; S14 on C9 equatorial | 12.09 |

CC[C@]1(C)CCCCC[C@]2(F)NCCC[C@H]12

| conformer | shape | relative energy (kJ/mol) |
| --- | --- | --- |
| 1 | C1-C2-C3-C4 62° | 0.00 |
| 2 | C1-C2-C3-C4 -179° | 8.55 |
| 3 | C1-C2-C3-C4 -72°; C9 on C10 axial; F11 on C10 equatorial; C3 on C16 equatorial | 10.23 |
| 4 | C1-C2-C3-C4 -53° | 12.50 |

CC[C@]1(C)CCCCC[C@]2(F)NCCC[C@@H]12

| conformer | shape | relative energy (kJ/mol) |
| --- | --- | --- |
| 1 | C1-C2-C3-C4 177° | 0.00 |
| 2 | C1-C2-C3-C4 177°; C9 on C10 equatorial; F11 on C10 axial; C3 on C16 equatorial | 6.63 |
| 3 | C1-C2-C3-C4 61° | 10.10 |
| 4 | C1-C2-C3-C4 61° | 13.06 |
| 5 | C1-C2-C3-C4 63°; C9 on C10 equatorial; F11 on C10 axial; C3 on C16 equatorial | 17.13 |

CC[C@]1(C)CCCCC[C@@]2(F)NCCC[C@H]12

| conformer | shape | relative energy (kJ/mol) |
| --- | --- | --- |
| 1 | C1-C2-C3-C4 54°; C9 on C10 equatorial; F11 on C10 axial; C3 on C16 equatorial | 0.00 |
| 2 | C1-C2-C3-C4 -62°; C9 on C10 equatorial; F11 on C10 axial; C3 on C16 equatorial | 4.68 |
| 3 | C1-C2-C3-C4 153°; C9 on C10 equatorial; F11 on C10 axial; C3 on C16 equatorial | 8.61 |
| 4 | C1-C2-C3-C4 57°; C9 on C10 equatorial; F11 on C10 axial; C3 on C16 equatorial | 13.55 |